Conformers, computed (isolated molecules, atoms numbered as in the SMILES, hydrogens last, from a machine-learned potential, ±0.004 eV)

CO[C@](F)(OC[C@H](Br)[C@](O)(CN)c1nnns1)[N+](=O)[O-]:

| conformer | shape | ΔE (eV) |
| --- | --- | --- |
| 1 | C1-O2-C3-F4 -54°; O2-C3-O5-C6 55°; C3-O5-C6-C7 173°; O5-C6-C7-Br8 -164°; C6-C7-C9-O10 58°; hydrogen bond O10-H···N12 1.89 Å; hydrogen bond N12-H···O20 2.25 Å | 0.000 |
| 2 | C1-O2-C3-F4 -39°; O2-C3-O5-C6 55°; C3-O5-C6-C7 86°; O5-C6-C7-Br8 -172°; C6-C7-C9-O10 56°; hydrogen bond O10-H···N12 1.89 Å; hydrogen bond N12-H···O5 2.20 Å | 0.014 |
| 3 | C1-O2-C3-F4 168°; O2-C3-O5-C6 65°; C3-O5-C6-C7 105°; O5-C6-C7-Br8 -162°; C6-C7-C9-O10 53°; hydrogen bond O10-H···N14 2.10 Å; hydrogen bond N12-H···O20 2.19 Å | 0.028 |
| 4 | C1-O2-C3-F4 -46°; O2-C3-O5-C6 54°; C3-O5-C6-C7 175°; O5-C6-C7-Br8 58°; C6-C7-C9-O10 -58°; hydrogen bond O10-H···N12 2.02 Å | 0.120 |
| 5 | C1-O2-C3-F4 -48°; O2-C3-O5-C6 53°; C3-O5-C6-C7 -99°; O5-C6-C7-Br8 -65°; C6-C7-C9-O10 -54°; hydrogen bond O10-H···N12 2.05 Å | 0.138 |

CO[C@](F)(OC[C@@H](Br)[C@](O)(CN)c1nnns1)[N+](=O)[O-]:

| conformer | shape | ΔE (eV) |
| --- | --- | --- |
| 1 | C1-O2-C3-F4 59°; O2-C3-O5-C6 -44°; C3-O5-C6-C7 -132°; O5-C6-C7-Br8 172°; C6-C7-C9-O10 -50°; hydrogen bond O10-H···N12 2.08 Å | 0.000 |
| 2 | C1-O2-C3-F4 60°; O2-C3-O5-C6 -51°; C3-O5-C6-C7 172°; O5-C6-C7-Br8 -71°; C6-C7-C9-O10 -70°; hydrogen bond O10-H···O5 1.98 Å | 0.048 |
| 3 | C1-O2-C3-F4 58°; O2-C3-O5-C6 -43°; C3-O5-C6-C7 146°; O5-C6-C7-Br8 70°; C6-C7-C9-O10 -54° | 0.066 |
| 4 | C1-O2-C3-F4 -52°; O2-C3-O5-C6 56°; C3-O5-C6-C7 -151°; O5-C6-C7-Br8 -75°; C6-C7-C9-O10 -75° | 0.077 |
| 5 | C1-O2-C3-F4 56°; O2-C3-O5-C6 -42°; C3-O5-C6-C7 168°; O5-C6-C7-Br8 172°; C6-C7-C9-O10 -49°; hydrogen bond O10-H···N12 2.13 Å | 0.098 |